Conformers of NC(=O)[C@]12CCCC[C@H]1[C@H]1C[C@H](C#Cc3ccccc3)C[C@@]1(S)C2, computed (gas phase, atoms numbered as in the SMILES, hydrogens last, machine-learned potential, ±0.4 kJ/mol):

| conformer | shape | relative energy (kJ/mol) |
| --- | --- | --- |
| 1 | H25-N1-C2-O3 161°; N1-C2-C4-C5 -71°; C21-C22-S23-H47 -61°; C2 on C4 equatorial; C24 on C4 axial; C10 on C9 equatorial | 0.00 |
| 2 | H25-N1-C2-O3 15°; N1-C2-C4-C5 -68°; C21-C22-S23-H47 -64°; C2 on C4 equatorial; C24 on C4 axial; C10 on C9 equatorial | 0.03 |
| 3 | H25-N1-C2-O3 -10°; N1-C2-C4-C5 168°; C21-C22-S23-H47 -66° | 3.33 |
| 4 | H25-N1-C2-O3 10°; N1-C2-C4-C5 -51°; C21-C22-S23-H47 -179° | 4.32 |
| 5 | H25-N1-C2-O3 10°; N1-C2-C4-C5 -52°; C21-C22-S23-H47 -178° | 5.74 |